Conformers, computed (isolated molecules, atoms numbered as in the SMILES, hydrogens last, ±0.1 kcal/mol)

**CSc1c(Cl)c(CO)cc(C)c1NO**

| conformer | shape | energy above the lowest (kcal/mol) |
| --- | --- | --- |
| 1 | C1-S2-C3-C4 80°; C4-C6-C7-O8 -72°; C6-C7-O8-H20 68°; C10-C12-N13-O14 -66°; C12-N13-O14-H26 127° | 0.00 |
| 2 | C1-S2-C3-C4 -82°; C4-C6-C7-O8 71°; C6-C7-O8-H20 -68°; C10-C12-N13-O14 -63°; C12-N13-O14-H26 127° | 0.31 |
| 3 | C1-S2-C3-C4 -78°; C4-C6-C7-O8 -180°; C6-C7-O8-H20 179°; C10-C12-N13-O14 67°; C12-N13-O14-H26 -126° | 0.53 |
| 4 | C1-S2-C3-C4 -81°; C4-C6-C7-O8 -174°; C6-C7-O8-H20 73°; C10-C12-N13-O14 -64°; C12-N13-O14-H26 126° | 0.88 |
| 5 | C1-S2-C3-C4 96°; C4-C6-C7-O8 -72°; C6-C7-O8-H20 68°; C10-C12-N13-O14 117°; C12-N13-O14-H26 90° | 1.91 |

**CSc1c(Cl)c[nH]c1[C@H](SC)[C@H]1CC[C@H](N(C)C)CC[C@H]1C(C)=O**

| conformer | shape | energy above the lowest (kcal/mol) |
| --- | --- | --- |
| 1 | C1-S2-C3-C4 73°; N7-C8-C9-S10 20°; C8-C9-S10-C11 84°; C8-C9-C12-C13 63°; C14-C15-N16-C17 -52° | 0.00 |
| 2 | C1-S2-C3-C4 75°; N7-C8-C9-S10 72°; C8-C9-S10-C11 52°; C8-C9-C12-C13 -29°; C14-C15-N16-C17 57°; hydrogen bond N7-H···O24 1.82 Å | 0.05 |
| 3 | C1-S2-C3-C4 -61°; N7-C8-C9-S10 -112°; C8-C9-S10-C11 60°; C8-C9-C12-C13 -161°; C14-C15-N16-C17 163° | 0.30 |
| 4 | C1-S2-C3-C4 65°; N7-C8-C9-S10 57°; C8-C9-S10-C11 50°; C8-C9-C12-C13 171°; C14-C15-N16-C17 74° | 1.19 |
| 5 | C1-S2-C3-C4 93°; N7-C8-C9-S10 46°; C8-C9-S10-C11 63°; C8-C9-C12-C13 70°; C14-C15-N16-C17 -69° | 1.88 |

**CSc1c(Cl)c[nH]c1[C@H](SC)[C@H]1CC[C@@H](N(C)C)CC[C@H]1C(C)=O**

| conformer | shape | energy above the lowest (kcal/mol) |
| --- | --- | --- |
| 1 | C1-S2-C3-C4 82°; N7-C8-C9-S10 -117°; C8-C9-S10-C11 62°; C8-C9-C12-C13 -161°; C14-C15-N16-C17 -57° | 0.00 |
| 2 | C1-S2-C3-C4 73°; N7-C8-C9-S10 26°; C8-C9-S10-C11 70°; C8-C9-C12-C13 56°; C14-C15-N16-C17 68° | 0.05 |
| 3 | C1-S2-C3-C4 -63°; N7-C8-C9-S10 -118°; C8-C9-S10-C11 60°; C8-C9-C12-C13 -162°; C14-C15-N16-C17 -55° | 1.28 |
| 4 | C1-S2-C3-C4 72°; N7-C8-C9-S10 50°; C8-C9-S10-C11 52°; C8-C9-C12-C13 -76°; C14-C15-N16-C17 -62°; hydrogen bond N7-H···O24 1.91 Å | 1.33 |
| 5 | C1-S2-C3-C4 -75°; N7-C8-C9-S10 18°; C8-C9-S10-C11 91°; C8-C9-C12-C13 81°; C14-C15-N16-C17 -61° | 3.40 |

**CSc1c(Cl)c[nH]c1[C@H](SC)[C@H]1CC[C@@H](N(C)C)CC[C@@H]1C(C)=O**

| conformer | shape | energy above the lowest (kcal/mol) |
| --- | --- | --- |
| 1 | C1-S2-C3-C4 -70°; N7-C8-C9-S10 52°; C8-C9-S10-C11 52°; C8-C9-C12-C13 -74°; C14-C15-N16-C17 -172°; hydrogen bond N7-H···O24 1.93 Å | 0.00 |
| 2 | C1-S2-C3-C4 74°; N7-C8-C9-S10 10°; C8-C9-S10-C11 92°; C8-C9-C12-C13 67°; C14-C15-N16-C17 -156° | 1.36 |
| 3 | C1-S2-C3-C4 73°; N7-C8-C9-S10 78°; C8-C9-S10-C11 -71°; C8-C9-C12-C13 -176°; C14-C15-N16-C17 168° | 1.97 |
| 4 | C1-S2-C3-C4 -74°; N7-C8-C9-S10 42°; C8-C9-S10-C11 63°; C8-C9-C12-C13 -157°; C14-C15-N16-C17 69° | 2.53 |
| 5 | C1-S2-C3-C4 75°; N7-C8-C9-S10 58°; C8-C9-S10-C11 51°; C8-C9-C12-C13 -73°; C14-C15-N16-C17 -74°; hydrogen bond N7-H···O24 1.91 Å | 2.78 |

**CSc1c(Cl)c[nH]c1[C@H](SC)[C@@H]1CC[C@H](N(C)C)CC[C@@H]1C(C)=O**

| conformer | shape | energy above the lowest (kcal/mol) |
| --- | --- | --- |
| 1 | C1-S2-C3-C4 80°; N7-C8-C9-S10 -114°; C8-C9-S10-C11 56°; C8-C9-C12-C13 -61°; C14-C15-N16-C17 -61° | 0.00 |
| 2 | C1-S2-C3-C4 77°; N7-C8-C9-S10 59°; C8-C9-S10-C11 55°; C8-C9-C12-C13 -60°; C14-C15-N16-C17 -63° | 0.21 |
| 3 | C1-S2-C3-C4 -72°; N7-C8-C9-S10 52°; C8-C9-S10-C11 50°; C8-C9-C12-C13 -172°; C14-C15-N16-C17 74°; hydrogen bond N7-H···O24 1.92 Å | 0.37 |
| 4 | C1-S2-C3-C4 -68°; N7-C8-C9-S10 -115°; C8-C9-S10-C11 57°; C8-C9-C12-C13 -49°; C14-C15-N16-C17 -67° | 0.85 |
| 5 | C1-S2-C3-C4 74°; N7-C8-C9-S10 90°; C8-C9-S10-C11 -66°; C8-C9-C12-C13 -60°; C14-C15-N16-C17 57° | 1.20 |

**CSc1c(Cl)cc(OC(F)(F)F)c(N(C)C)c1NO**

| conformer | shape | energy above the lowest (kcal/mol) |
| --- | --- | --- |
| 1 | C1-S2-C3-C4 -76°; C6-C7-O8-C9 -77°; C7-O8-C9-F10 -52°; C7-C13-N14-C15 -104°; C13-C17-N18-O19 59° | 0.00 |
| 2 | C1-S2-C3-C4 -80°; C6-C7-O8-C9 -28°; C7-O8-C9-F10 -48°; C7-C13-N14-C15 -69°; C13-C17-N18-O19 127° | 0.19 |
| 3 | C1-S2-C3-C4 -96°; C6-C7-O8-C9 -60°; C7-O8-C9-F10 -165°; C7-C13-N14-C15 -61°; C13-C17-N18-O19 -47° | 0.19 |
| 4 | C1-S2-C3-C4 100°; C6-C7-O8-C9 -59°; C7-O8-C9-F10 -167°; C7-C13-N14-C15 68°; C13-C17-N18-O19 119° | 0.43 |
| 5 | C1-S2-C3-C4 -98°; C6-C7-O8-C9 -51°; C7-O8-C9-F10 -46°; C7-C13-N14-C15 -65°; C13-C17-N18-O19 -120° | 0.44 |